Relaxed molecules, calculated positions (bohr). Atoms in the order of the SMILES, hydrogens last

# C=C[C@H](N)C(=O)NCc1ccc(OC)cc1

Double bonds: C1=C2, C5=O6
Aromatic bonds: C9:C10, C9:C16, C10:C11, C11:C12, C12:C15, C15:C16

Angles: C1–C2–C3 125°, C2–C3–N4 116°, C2–C3–C5 109°, N4–C3–C5 112°, C3–C5–O6 121°, C3–C5–N7 115°, O6–C5–N7 124°, C5–N7–C8 121°, N7–C8–C9 113°, C8–C9–C10 121°, C8–C9–C16 121°, C10–C9–C16 118°, C9–C10–C11 121°, C10–C11–C12 120°, C11–C12–O13 116°, C11–C12–C15 120°, O13–C12–C15 124°, C12–O13–C14 117°, C12–C15–C16 120°, C9–C16–C15 121°

C3 [C@H]: H20, N4, C5 anticlockwise seen from C2

C1: at (6.464, -8.084, 1.106)
C2: at (5.150, -6.070, 1.841)
C3: at (3.006, -4.908, 0.376)
N4: at (2.636, -5.826, -2.193)
C5: at (3.248, -2.020, 0.466)
O6: at (3.827, -0.940, 2.422)
N7: at (2.737, -0.836, -1.729)
C8: at (2.571, 1.902, -1.873)
C9: at (-0.035, 2.882, -1.281)
C10: at (-1.719, 3.505, -3.213)
C11: at (-4.145, 4.332, -2.679)
C12: at (-4.934, 4.550, -0.174)
O13: at (-7.344, 5.378, 0.167)
C14: at (-8.182, 5.653, 2.689)
C15: at (-3.278, 3.942, 1.779)
C16: at (-0.845, 3.116, 1.210)
H17: at (6.063, -9.070, -0.641)
H18: at (7.987, -8.814, 2.253)
H19: at (5.594, -5.126, 3.599)
H20: at (1.255, -5.278, 1.416)
H21: at (1.801, -7.542, -2.173)
H22: at (4.331, -6.043, -3.054)
H23: at (2.010, -1.934, -3.106)
H24: at (3.128, 2.476, -3.769)
H25: at (3.942, 2.649, -0.537)
H26: at (-1.122, 3.350, -5.165)
H27: at (-5.455, 4.819, -4.168)
H28: at (-7.028, 7.019, 3.715)
H29: at (-10.110, 6.339, 2.571)
H30: at (-8.153, 3.849, 3.687)
H31: at (-3.845, 4.107, 3.731)
H32: at (0.441, 2.627, 2.721)

# COP(=O)(OC)c1ccc(-c2ccccc2)cc1

Double bond: P3=O4
Aromatic bonds: C7:C8, C7:C18, C8:C9, C9:C10, C10:C17, C11:C12, C11:C16, C12:C13, C13:C14, C14:C15, C15:C16, C17:C18

Angles: C1–O2–P3 118°, O2–P3–O4 117°, O2–P3–O5 100°, O2–P3–C7 103°, O4–P3–O5 114°, O4–P3–C7 114°, O5–P3–C7 106°, P3–O5–C6 117°, P3–C7–C8 119°, P3–C7–C18 122°, C8–C7–C18 119°, C7–C8–C9 120°, C8–C9–C10 121°, C9–C10–C11 121°, C9–C10–C17 119°, C11–C10–C17 121°, C10–C11–C12 121°, C10–C11–C16 121°, C12–C11–C16 119°, C11–C12–C13 121°, C12–C13–C14 120°, C13–C14–C15 120°, C14–C15–C16 120°, C11–C16–C15 121°, C10–C17–C18 121°, C7–C18–C17 120°

C1: at (2.078, 6.259, 7.551)
O2: at (1.571, 4.809, 5.313)
P3: at (1.369, 1.851, 5.577)
O4: at (3.445, 0.540, 6.844)
O5: at (-1.273, 1.608, 6.991)
C6: at (-1.963, -0.835, 7.936)
C7: at (0.845, 0.867, 2.404)
C8: at (2.374, -1.019, 1.381)
C9: at (1.969, -1.861, -1.072)
C10: at (0.035, -0.838, -2.547)
C11: at (-0.401, -1.737, -5.156)
C12: at (-1.048, -0.042, -7.074)
C13: at (-1.456, -0.886, -9.526)
C14: at (-1.233, -3.441, -10.100)
C15: at (-0.593, -5.146, -8.204)
C16: at (-0.177, -4.299, -5.752)
C17: at (-1.491, 1.055, -1.505)
C18: at (-1.098, 1.897, 0.943)
H19: at (2.362, 8.192, 6.937)
H20: at (0.473, 6.154, 8.832)
H21: at (3.768, 5.553, 8.480)
H22: at (-2.327, -2.125, 6.372)
H23: at (-0.460, -1.583, 9.120)
H24: at (-3.677, -0.577, 9.029)
H25: at (3.881, -1.800, 2.521)
H26: at (3.188, -3.298, -1.863)
H27: at (-1.187, 1.953, -6.649)
H28: at (-1.939, 0.454, -10.991)
H29: at (-1.556, -4.098, -12.004)
H30: at (-0.431, -7.136, -8.629)
H31: at (0.282, -5.641, -4.280)
H32: at (-3.025, 1.833, -2.611)
H33: at (-2.305, 3.346, 1.734)

# CC(C)C(=O)C(=O)Oc1ccccc1

Double bonds: C4=O5, C6=O7
Aromatic bonds: C9:C10, C9:C14, C10:C11, C11:C12, C12:C13, C13:C14

Angles: C1–C2–C3 112°, C1–C2–C4 109°, C3–C2–C4 111°, C2–C4–O5 125°, C2–C4–C6 115°, O5–C4–C6 120°, C4–C6–O7 123°, C4–C6–O8 111°, O7–C6–O8 126°, C6–O8–C9 118°, O8–C9–C10 116°, O8–C9–C14 122°, C10–C9–C14 122°, C9–C10–C11 119°, C10–C11–C12 120°, C11–C12–C13 120°, C12–C13–C14 121°, C9–C14–C13 118°

C1: at (-1.261, 5.618, -1.746)
C2: at (-3.593, 3.976, -1.245)
C3: at (-5.821, 4.767, -2.873)
C4: at (-2.914, 1.249, -1.711)
O5: at (-3.740, -0.034, -3.401)
C6: at (-1.025, 0.113, 0.190)
O7: at (-0.695, 0.971, 2.265)
O8: at (0.133, -1.916, -0.792)
C9: at (1.929, -3.170, 0.679)
C10: at (4.276, -3.539, -0.414)
C11: at (6.097, -4.891, 0.910)
C12: at (5.556, -5.854, 3.292)
C13: at (3.180, -5.466, 4.352)
C14: at (1.339, -4.120, 3.049)
H15: at (0.325, 5.075, -0.555)
H16: at (-0.694, 5.470, -3.722)
H17: at (-1.706, 7.589, -1.356)
H18: at (-4.060, 4.133, 0.761)
H19: at (-6.339, 6.713, -2.447)
H20: at (-5.337, 4.643, -4.869)
H21: at (-7.455, 3.563, -2.551)
H22: at (4.645, -2.779, -2.273)
H23: at (7.936, -5.192, 0.073)
H24: at (6.973, -6.901, 4.320)
H25: at (2.751, -6.213, 6.203)
H26: at (-0.505, -3.807, 3.856)

# C=CCC(=O)CSC

Double bonds: C1=C2, C4=O5

Angles: C1–C2–C3 124°, C2–C3–C4 109°, C3–C4–O5 122°, C3–C4–C6 117°, O5–C4–C6 121°, C4–C6–S7 108°, C6–S7–C8 99°

C1: at (-5.869, 0.901, -0.450)
C2: at (-3.765, 1.994, -1.295)
C3: at (-1.444, 0.567, -2.092)
C4: at (0.692, 1.181, -0.284)
O5: at (2.232, 2.816, -0.728)
C6: at (0.829, -0.367, 2.108)
S7: at (2.367, -3.334, 1.384)
C8: at (5.510, -2.185, 0.763)
H9: at (-6.035, -1.135, -0.332)
H10: at (-7.484, 2.012, 0.120)
H11: at (-3.648, 4.035, -1.398)
H12: at (-1.817, -1.458, -2.077)
H13: at (-0.851, 1.143, -3.977)
H14: at (1.879, 0.644, 3.558)
H15: at (-1.051, -0.846, 2.792)
H16: at (5.510, -0.804, -0.758)
H17: at (6.630, -3.817, 0.207)
H18: at (6.318, -1.351, 2.458)

# O=C1OC[C@H]([C@H]2CO2)[C@H]1c1ccncc1

Double bond: O1=C2
Aromatic bonds: C10:C11, C10:C15, C11:C12, C12:N13, N13:C14, C14:C15

Angles: O1–C2–O3 123°, O1–C2–C9 128°, O3–C2–C9 109°, C2–O3–C4 110°, O3–C4–C5 106°, C4–C5–C6 111°, C4–C5–C9 101°, C6–C5–C9 116°, C5–C6–C7 123°, C5–C6–O8 116°, C7–C6–O8 59°, C6–C7–O8 59°, C6–O8–C7 61°, C2–C9–C5 103°, C2–C9–C10 113°, C5–C9–C10 119°, C9–C10–C11 120°, C9–C10–C15 123°, C11–C10–C15 117°, C10–C11–C12 119°, C11–C12–N13 124°, C12–N13–C14 116°, N13–C14–C15 124°, C10–C15–C14 119°

C5 [C@H]: H18, C6, C9 anticlockwise seen from C4

O1: at (-1.987, 0.529, 5.511)
C2: at (-1.378, -0.983, 3.952)
O3: at (-1.898, -3.476, 4.167)
C4: at (-0.831, -4.841, 2.084)
C5: at (-0.465, -2.896, -0.021)
C6: at (1.568, -3.702, -1.835)
C7: at (3.467, -1.972, -2.850)
O8: at (4.080, -3.688, -0.847)
C9: at (0.082, -0.516, 1.499)
C10: at (-0.508, 2.010, 0.339)
C11: at (0.139, 4.216, 1.625)
C12: at (-0.402, 6.538, 0.535)
N13: at (-1.521, 6.815, -1.711)
C14: at (-2.137, 4.699, -2.927)
C15: at (-1.676, 2.282, -1.999)
H16: at (-2.130, -6.353, 1.598)
H17: at (0.978, -5.636, 2.670)
H18: at (-2.245, -2.687, -1.044)
H19: at (1.134, -5.380, -2.936)
H20: at (4.354, -2.396, -4.643)
H21: at (3.419, 0.000, -2.313)
H22: at (2.080, -0.555, 2.048)
H23: at (1.029, 4.125, 3.460)
H24: at (0.091, 8.266, 1.512)
H25: at (-3.038, 4.936, -4.748)
H26: at (-2.212, 0.668, -3.128)

# C[Si](C)(C)CC(=O)/N=C\c1ccc(F)cc1

Double bonds: C6=O7, N8=C9
Aromatic bonds: C10:C11, C10:C16, C11:C12, C12:C13, C13:C15, C15:C16

Angles: C1–Si2–C3 111°, C1–Si2–C4 110°, C1–Si2–C5 109°, C3–Si2–C4 111°, C3–Si2–C5 108°, C4–Si2–C5 107°, Si2–C5–C6 112°, C5–C6–O7 124°, C5–C6–N8 114°, O7–C6–N8 122°, C6–N8–C9 126°, N8–C9–C10 130°, C9–C10–C11 124°, C9–C10–C16 117°, C11–C10–C16 119°, C10–C11–C12 120°, C11–C12–C13 119°, C12–C13–F14 119°, C12–C13–C15 122°, F14–C13–C15 119°, C13–C15–C16 118°, C10–C16–C15 121°

N8=C9 Z: C6 and C10 on the same side

C1: at (-0.729, -4.310, 4.543)
Si2: at (-2.163, -4.523, 1.334)
C3: at (-5.672, -4.374, 1.522)
C4: at (-1.108, -7.471, -0.293)
C5: at (-1.019, -1.773, -0.670)
C6: at (-2.104, 0.687, 0.190)
O7: at (-4.084, 1.547, -0.582)
N8: at (-0.810, 1.795, 2.217)
C9: at (0.939, 3.431, 2.030)
C10: at (2.076, 4.577, -0.237)
C11: at (0.964, 4.541, -2.638)
C12: at (2.189, 5.631, -4.684)
C13: at (4.523, 6.752, -4.306)
F14: at (5.703, 7.800, -6.283)
C15: at (5.669, 6.850, -1.960)
C16: at (4.414, 5.765, 0.071)
H17: at (-1.204, -2.515, 5.436)
H18: at (1.327, -4.445, 4.451)
H19: at (-1.409, -5.836, 5.751)
H20: at (-6.414, -5.951, 2.625)
H21: at (-6.288, -2.622, 2.411)
H22: at (-6.524, -4.450, -0.354)
H23: at (-1.730, -9.143, 0.741)
H24: at (-1.882, -7.584, -2.200)
H25: at (0.947, -7.548, -0.434)
H26: at (1.044, -1.732, -0.608)
H27: at (-1.648, -2.104, -2.605)
H28: at (1.778, 4.056, 3.803)
H29: at (-0.884, 3.723, -2.912)
H30: at (1.353, 5.640, -6.543)
H31: at (7.483, 7.759, -1.749)
H32: at (5.267, 5.830, 1.928)